Bond strengths of CP(CNC(=O)C1CCCNc2nonc21)c1cc[nH]n1 (computed, isolated molecules, 298.15 K, machine-learned potential, ±0.03 eV):

bond: radicals formed; bond dissociation enthalpy (eV)
C-H: CP(CNC(=O)C1CCCNc2nonc21)c1[c]c[nH]n1 + hydrogen atom ([H]); 5.249
C-H: CP(CNC(=O)C1CCCNc2nonc21)c1c[c][nH]n1 + hydrogen atom ([H]); 5.194
N-H: CP(C[N]C(=O)C1CCCNc2nonc21)c1cc[nH]n1 + hydrogen atom ([H]); 4.680
N-H: CP(CNC(=O)C1CCCNc2nonc21)C1=N[N]C=C1 + hydrogen atom ([H]); 4.637
C-N: CP(C[NH])c1cc[nH]n1 + O=[C]C1CCCNc2nonc21; 4.537
C-N: [CH2]P(C)c1cc[nH]n1 + [NH]C(=O)C1CCCNc2nonc21; 4.412
C-H: CP(CNC(=O)C1[CH]CCNc2nonc21)c1cc[nH]n1 + hydrogen atom ([H]); 4.371
C-H: CP(CNC(=O)C1C[CH]CNc2nonc21)c1cc[nH]n1 + hydrogen atom ([H]); 4.308
C-H: [CH2]P(CNC(=O)C1CCCNc2nonc21)c1cc[nH]n1 + hydrogen atom ([H]); 4.297
C-P: C[P]CNC(=O)C1CCCNc2nonc21 + [c]1cc[nH]n1; 4.256
N-H: CP(CNC(=O)C1CCC[N]c2nonc21)c1cc[nH]n1 + hydrogen atom ([H]); 4.170
C-H: CP(CNC(=O)C1CC[CH]Nc2nonc21)c1cc[nH]n1 + hydrogen atom ([H]); 4.047
C-H: CP([CH]NC(=O)C1CCCNc2nonc21)c1cc[nH]n1 + hydrogen atom ([H]); 3.933
C-H: CP(CNC(=O)[C]1CCCNc2nonc21)c1cc[nH]n1 + hydrogen atom ([H]); 3.926
C-C: CP(CN[C]=O)c1cc[nH]n1 + [CH]1CCCNc2nonc21; 3.566
C-P: methyl radical ([CH3]) + O=C(NC[P]c1cc[nH]n1)C1CCCNc2nonc21; 3.187
C-P: C[P]c1cc[nH]n1 + [CH2]NC(=O)C1CCCNc2nonc21; 3.021